Calculated vibrations (isolated molecules, harmonic)

**O[C@H](/C=C/c1ccccc1)[C@H]1CO1, C11H12O2**

Frequencies (harmonic, cm-1): 20, 48, 82, 98, 138, 216, 249, 280, 288, 343, 409, 456, 482, 499, 544, 628, 649, 693, 708, 760, 784, 844, 855, 868, 906, 917, 930, 987, 997, 1003, 1008, 1018, 1039, 1052, 1099, 1103, 1158, 1169, 1173, 1176, 1200, 1224, 1261, 1284, 1306, 1323, 1334, 1343, 1362, 1425, 1444, 1483, 1528, 1533, 1627, 1651, 1711, 3036, 3126, 3138, 3148, 3166, 3174, 3181, 3190, 3198, 3209, 3226, 3762
Zero-point energy: 129.0 kcal/mol
Entropy at 298.15 K (vibrations below 60 cm^-1 counted as 60): 450.7 J/(mol K)
Rotational constants (GHz): 2.443, 0.319, 0.299

**O[C@H](/C=C/c1ccccc1)[C@@H]1CO1, C11H12O2**

Frequencies (harmonic, cm-1): 16, 49, 75, 87, 132, 224, 262, 270, 273, 369, 405, 411, 486, 520, 545, 612, 628, 660, 701, 756, 800, 847, 853, 869, 873, 930, 985, 987, 989, 995, 1006, 1018, 1050, 1097, 1098, 1121, 1142, 1164, 1174, 1184, 1201, 1227, 1251, 1276, 1310, 1323, 1346, 1359, 1364, 1417, 1449, 1486, 1528, 1534, 1628, 1651, 1711, 3001, 3126, 3138, 3147, 3164, 3173, 3182, 3192, 3199, 3210, 3225, 3765
Zero-point energy: 129.0 kcal/mol
Entropy at 298.15 K (vibrations below 60 cm^-1 counted as 60): 453.3 J/(mol K)
Rotational constants (GHz): 2.470, 0.299, 0.287

**O[C@H](/C=C/c1ccco1)C1CCC1, C11H14O2**

Frequencies (harmonic, cm-1): 37, 47, 61, 112, 114, 142, 208, 249, 291, 311, 316, 364, 432, 545, 580, 605, 660, 684, 745, 748, 784, 795, 814, 868, 880, 899, 909, 939, 947, 951, 970, 989, 1012, 1032, 1040, 1100, 1129, 1134, 1155, 1187, 1200, 1222, 1231, 1257, 1261, 1269, 1271, 1280, 1295, 1299, 1317, 1364, 1382, 1421, 1429, 1484, 1491, 1520, 1532, 1608, 1711, 2989, 3060, 3064, 3069, 3073, 3116, 3129, 3139, 3160, 3167, 3257, 3269, 3293, 3837
Zero-point energy: 143.3 kcal/mol
Entropy at 298.15 K (vibrations below 60 cm^-1 counted as 60): 464.9 J/(mol K)
Rotational constants (GHz): 2.241, 0.308, 0.295

**O[C@H](/C=C\c1ccco1)C1CCC1, C11H14O2**

Frequencies (harmonic, cm-1): 32, 58, 70, 98, 132, 166, 187, 248, 281, 314, 401, 419, 513, 558, 578, 604, 665, 691, 734, 747, 770, 788, 813, 830, 883, 900, 905, 937, 940, 947, 970, 985, 1006, 1029, 1036, 1072, 1105, 1136, 1160, 1181, 1202, 1222, 1235, 1243, 1261, 1262, 1272, 1278, 1295, 1306, 1337, 1387, 1413, 1425, 1444, 1483, 1490, 1519, 1534, 1603, 1694, 3022, 3052, 3063, 3068, 3073, 3115, 3129, 3139, 3155, 3181, 3259, 3270, 3292, 3829
Zero-point energy: 143.6 kcal/mol
Entropy at 298.15 K (vibrations below 60 cm^-1 counted as 60): 458.5 J/(mol K)
Rotational constants (GHz): 2.453, 0.370, 0.341

**O[C@H](/C=C\c1ccco1)Oc1ccccc1, C13H12O3**

Frequencies (harmonic, cm-1): 23, 44, 63, 73, 115, 154, 177, 228, 262, 272, 294, 368, 406, 420, 509, 525, 569, 606, 609, 624, 644, 680, 703, 737, 756, 766, 784, 836, 843, 848, 892, 902, 907, 948, 979, 987, 997, 1004, 1016, 1039, 1046, 1078, 1104, 1112, 1124, 1170, 1173, 1196, 1214, 1229, 1268, 1279, 1288, 1325, 1360, 1369, 1409, 1441, 1463, 1493, 1532, 1533, 1617, 1639, 1652, 1692, 3059, 3178, 3184, 3192, 3198, 3204, 3212, 3227, 3262, 3276, 3291, 3818
Zero-point energy: 139.4 kcal/mol
Entropy at 298.15 K (vibrations below 60 cm^-1 counted as 60): 490.8 J/(mol K)
Rotational constants (GHz): 1.345, 0.232, 0.214

**O[C@H](/C=C\c1cccs1)Oc1ccccc1, C13H12O2S**

Frequencies (harmonic, cm-1): 21, 42, 56, 71, 113, 150, 173, 206, 250, 267, 295, 366, 392, 420, 460, 492, 521, 559, 579, 612, 614, 623, 661, 703, 716, 753, 765, 766, 797, 836, 848, 871, 873, 907, 932, 979, 987, 997, 1005, 1016, 1045, 1062, 1078, 1095, 1105, 1120, 1147, 1170, 1197, 1217, 1267, 1282, 1294, 1324, 1361, 1371, 1396, 1435, 1451, 1480, 1493, 1533, 1564, 1638, 1651, 1685, 3070, 3159, 3184, 3187, 3191, 3204, 3211, 3218, 3226, 3231, 3255, 3817
Zero-point energy: 137.4 kcal/mol
Entropy at 298.15 K (vibrations below 60 cm^-1 counted as 60): 500.3 J/(mol K)
Rotational constants (GHz): 1.131, 0.205, 0.192